## Bonds broken and formed, calculated (gas phase, 298.15 K, bond dissociation enthalpies in kcal/mol, machine-learned potential, ±0.5 kcal/mol)

CC(=O)c1ccncc1C#N + Cl -> N#Cc1cnccc1Cl + CC=O
Broken: C-C in CC(=O)c1ccncc1C#N 95.2, Cl-H in Cl 103.0
Formed: C-Cl in N#Cc1cnccc1Cl 96.0, C-H in CC=O 89.1
ΔH = 198.2 - 185.1 = 13.1 kcal/mol